Calculated enthalpies of homolysis (isolated molecules, 298.15 K, from a machine-learned potential, ±0.5 kcal/mol)

**COC=Cc1ccc(Cl)cc1**

bond,radicals formed,enthalpy of homolysis (kcal/mol)
C-O,methyl radical ([CH3]) + [O]C=Cc1ccc(Cl)cc1,55.1
C-O,methoxy radical (C[O]) + [CH]=Cc1ccc(Cl)cc1,100.3
C-C,[CH]=COC + Clc1cc[c]cc1,117.6
C-Cl,COC=Cc1cc[c]cc1 + chlorine atom ([Cl]),97.4
C-H,[CH2]OC=Cc1ccc(Cl)cc1 + hydrogen atom ([H]),97.7
C-H,CO[C]=Cc1ccc(Cl)cc1 + hydrogen atom ([H]),108.8
C-H,COC=[C]c1ccc(Cl)cc1 + hydrogen atom ([H]),104.6
C-H,COC=Cc1[c]cc(Cl)cc1 + hydrogen atom ([H]),111.8
C-H,COC=Cc1c[c]c(Cl)cc1 + hydrogen atom ([H]),114.2

**COCCC(=O)S**

bond,radicals formed,enthalpy of homolysis (kcal/mol)
C-O,methyl radical ([CH3]) + [O]CCC(=O)S,84.6
C-O,methoxy radical (C[O]) + [CH2]CC(=O)S,85.8
C-C,[CH2]OC + [CH2]C(=O)S,81.9
C-C,[CH2]COC + O=[C]S,81.9
C-S,COCC[C]=O + sulfanyl radical ([SH]),74.7
C-H,[CH2]OCCC(=O)S + hydrogen atom ([H]),96.6
C-H,CO[CH]CC(=O)S + hydrogen atom ([H]),94.5
C-H,COC[CH]C(=O)S + hydrogen atom ([H]),93.8
S-H,COCCC(=O)[S] + hydrogen atom ([H]),88.7

**COC(=O)CCC(C)[N+](=O)[O-]**

bond,radicals formed,enthalpy of homolysis (kcal/mol)
C-O,methyl radical ([CH3]) + CC(CCC([O])=O)[N+](=O)[O-],89.3
C-O,methoxy radical (C[O]) + CC(CC[C]=O)[N+](=O)[O-],101.6
C-C,CO[C]=O + [CH2]CC(C)[N+](=O)[O-],95.1
C-C,[CH2]C(=O)OC + [CH2]C(C)[N+](=O)[O-],88.7
C-C,[CH2]CC(=O)OC + C[CH][N+](=O)[O-],88.0
C-C,COC(=O)CC[CH][N+](=O)[O-] + methyl radical ([CH3]),88.4
C-H,[CH2]OC(=O)CCC(C)[N+](=O)[O-] + hydrogen atom ([H]),99.8
C-H,COC(=O)[CH]CC(C)[N+](=O)[O-] + hydrogen atom ([H]),95.3
C-H,COC(=O)C[CH]C(C)[N+](=O)[O-] + hydrogen atom ([H]),100.8
C-H,COC(=O)CC[C](C)[N+](=O)[O-] + hydrogen atom ([H]),93.5
C-H,[CH2]C(CCC(=O)OC)[N+](=O)[O-] + hydrogen atom ([H]),103.2
C-N,C[CH]CCC(=O)OC + O=[N+][O-],64.1

**N#CCOC(=O)NCc1ccccc1**

bond,radicals formed,enthalpy of homolysis (kcal/mol)
C-C,[C]#N + [CH2]OC(=O)NCc1ccccc1,114.8
C-O,[CH2]C#N + [O]C(=O)NCc1ccccc1,77.3
C-O,N#CC[O] + O=[C]NCc1ccccc1,100.4
C-N,N#CCO[C]=O + [NH]Cc1ccccc1,104.9
C-N,N#CCOC([NH])=O + benzyl radical ([CH2]c1ccccc1),85.7
C-C,[CH2]NC(=O)OCC#N + phenyl radical ([c]1ccccc1),97.3
C-H,N#C[CH]OC(=O)NCc1ccccc1 + hydrogen atom ([H]),89.9
N-H,N#CCOC(=O)[N]Cc1ccccc1 + hydrogen atom ([H]),108.0
C-H,N#CCOC(=O)N[CH]c1ccccc1 + hydrogen atom ([H]),83.5
C-H,N#CCOC(=O)NCc1[c]cccc1 + hydrogen atom ([H]),112.6
C-H,N#CCOC(=O)NCc1c[c]ccc1 + hydrogen atom ([H]),112.7
C-H,N#CCOC(=O)NCc1cc[c]cc1 + hydrogen atom ([H]),113.0